## Calculated conformers (gas phase, atoms numbered as in the SMILES, hydrogens last, ±0.4 kJ/mol)

### CC[C@@H]1CC[C@@H]2CCCC[C@@H]2[C@@H](/C=N\O)C1

conformer: shape | relative energy (kJ/mol)
- 1: C1-C2-C3-C4 -74°; C11-C12-C13-N14 -114°; C13-N14-O15-H39 -179°; C5 on C6 axial; C12 on C11 equatorial | 0.0
- 2: C1-C2-C3-C4 -57°; C11-C12-C13-N14 -154°; C13-N14-O15-H39 177°; C5 on C6 axial; C12 on C11 equatorial | 3.2
- 3: C1-C2-C3-C4 180°; C11-C12-C13-N14 71°; C13-N14-O15-H39 180°; C5 on C6 axial; C12 on C11 equatorial | 5.4
- 4: C1-C2-C3-C4 -76°; C11-C12-C13-N14 71°; C13-N14-O15-H39 -180°; C5 on C6 axial; C12 on C11 equatorial | 7.4
- 5: C1-C2-C3-C4 67°; C11-C12-C13-N14 -123°; C13-N14-O15-H39 -180°; C5 on C6 equatorial; C12 on C11 axial | 8.3

### CC[C@@H]1CC[C@@H]2CCCC[C@@H]2[C@H](/C=N\O)C1

- 1: C1-C2-C3-C4 -174°; C11-C12-C13-N14 80°; C13-N14-O15-H39 178° | 0.0
- 2: C1-C2-C3-C4 61°; C11-C12-C13-N14 79°; C13-N14-O15-H39 178° | 2.0
- 3: C1-C2-C3-C4 60°; C11-C12-C13-N14 155°; C13-N14-O15-H39 -179° | 2.6
- 4: C1-C2-C3-C4 -57°; C11-C12-C13-N14 80°; C13-N14-O15-H39 178° | 7.8

### CC[C@@H]1CC[C@@H]2CCCC[C@H]2[C@@H](/C=N\O)C1

- 1: C1-C2-C3-C4 -70°; C11-C12-C13-N14 -153°; C13-N14-O15-H39 178°; C5 on C6 equatorial; C12 on C11 equatorial | 0.0
- 2: C1-C2-C3-C4 -173°; C11-C12-C13-N14 -98°; C13-N14-O15-H39 -178°; C5 on C6 equatorial; C12 on C11 equatorial | 1.0
- 3: C1-C2-C3-C4 60°; C11-C12-C13-N14 -102°; C13-N14-O15-H39 -178°; C5 on C6 equatorial; C12 on C11 equatorial | 3.2
- 4: C1-C2-C3-C4 72°; C11-C12-C13-N14 -151°; C13-N14-O15-H39 178°; C5 on C6 equatorial; C12 on C11 equatorial | 3.9
- 5: C1-C2-C3-C4 -173°; C11-C12-C13-N14 -80°; C13-N14-O15-H39 -178°; C5 on C6 equatorial; C12 on C11 equatorial | 8.0

### CC[C@@H]1CC[C@@H]2CCCC[C@H]2[C@H](/C=N/O)C1

- 1: C1-C2-C3-C4 -164°; C11-C12-C13-N14 120°; C13-N14-O15-H39 179°; C5 on C6 equatorial; C12 on C11 equatorial | 0.0
- 2: C1-C2-C3-C4 -163°; C11-C12-C13-N14 -21°; C13-N14-O15-H39 -180°; C5 on C6 equatorial; C12 on C11 equatorial | 3.9
- 3: C1-C2-C3-C4 -57°; C11-C12-C13-N14 -21°; C13-N14-O15-H39 -179°; C5 on C6 equatorial; C12 on C11 equatorial | 3.9
- 4: C1-C2-C3-C4 -63°; C11-C12-C13-N14 126°; C13-N14-O15-H39 180°; C5 on C6 equatorial; C12 on C11 equatorial | 15.7
- 5: C1-C2-C3-C4 -64°; C11-C12-C13-N14 128°; C13-N14-O15-H39 179°; C5 on C6 equatorial; C12 on C11 equatorial | 17.5

### CS[C@@H](O)/C=C/C(=O)Cc1ccccc1

- 1: C1-S2-C3-O4 -63°; S2-C3-O4-H20 -48°; S2-C3-C5-C6 -106°; C5-C6-C7-O8 18°; C6-C7-C9-C10 62° | 0.0
- 2: C1-S2-C3-O4 -70°; S2-C3-O4-H20 -45°; S2-C3-C5-C6 95°; C5-C6-C7-O8 178°; C6-C7-C9-C10 69° | 4.7
- 3: C1-S2-C3-O4 65°; S2-C3-O4-H20 51°; S2-C3-C5-C6 -123°; C5-C6-C7-O8 0°; C6-C7-C9-C10 63° | 6.9
- 4: C1-S2-C3-O4 -64°; S2-C3-O4-H20 -49°; S2-C3-C5-C6 -116°; C5-C6-C7-O8 -179°; C6-C7-C9-C10 178° | 9.6

### CS[C@@H](O)/C=C\C(=O)Cc1ccccc1

- 1: C1-S2-C3-O4 62°; S2-C3-O4-H20 71°; S2-C3-C5-C6 -89°; C5-C6-C7-O8 -6°; C6-C7-C9-C10 66°; hydrogen bond O4-H···O8 1.74 Å | 0.0
- 2: C1-S2-C3-O4 -65°; S2-C3-O4-H20 -53°; S2-C3-C5-C6 73°; C5-C6-C7-O8 18°; C6-C7-C9-C10 58° | 6.3
- 3: C1-S2-C3-O4 -64°; S2-C3-O4-H20 -53°; S2-C3-C5-C6 80°; C5-C6-C7-O8 5°; C6-C7-C9-C10 64° | 7.2
- 4: C1-S2-C3-O4 65°; S2-C3-O4-H20 -167°; S2-C3-C5-C6 166°; C5-C6-C7-O8 20°; C6-C7-C9-C10 -64°; hydrogen bond O4-H···O8 1.99 Å | 7.7
- 5: C1-S2-C3-O4 63°; S2-C3-O4-H20 -166°; S2-C3-C5-C6 167°; C5-C6-C7-O8 15°; C6-C7-C9-C10 55°; hydrogen bond O4-H···O8 1.99 Å | 8.3